**Conformers (calculated, isolated molecules, atoms numbered as in the SMILES, hydrogens last, from a machine-learned potential, ±0.4 kJ/mol)**

**C#C[C@@H]1CC[C@@H](S(C)(=O)=O)[C@H](NC(=O)[C@H]2CCOCCCN2)C1**

conformer: shape, ΔE (kJ/mol)
- 1: C5-C6-S7-C8 71°; C6-C11-N12-C13 103°; C11-N12-C13-O14 15°; N12-C13-C15-C16 -102°; C2 on C3 equatorial; S7 on C6 equatorial; N12 on C11 equatorial; hydrogen bond N12-H···N22 2.08 Å, 0.00
- 2: C5-C6-S7-C8 70°; C6-C11-N12-C13 102°; C11-N12-C13-O14 13°; N12-C13-C15-C16 -149°; C2 on C3 equatorial; S7 on C6 equatorial; N12 on C11 equatorial; hydrogen bond N12-H···N22 2.09 Å, 10.54
- 3: C5-C6-S7-C8 71°; C6-C11-N12-C13 108°; C11-N12-C13-O14 7°; N12-C13-C15-C16 29°; C2 on C3 equatorial; S7 on C6 equatorial; N12 on C11 equatorial, 11.13
- 4: C5-C6-S7-C8 -50°; C6-C11-N12-C13 160°; C11-N12-C13-O14 8°; N12-C13-C15-C16 28°; C2 on C3 equatorial; S7 on C6 equatorial; N12 on C11 equatorial; hydrogen bond N12-H···O9 2.09 Å, 17.83
- 5: C5-C6-S7-C8 70°; C6-C11-N12-C13 106°; C11-N12-C13-O14 1°; N12-C13-C15-C16 91°; C2 on C3 equatorial; S7 on C6 equatorial; N12 on C11 equatorial, 20.28

**N#Cc1ccc(C(=S)CCCl)cc1**

- 1: C5-C6-C7-S8 150°; C6-C7-C9-C10 121°; C7-C9-C10-Cl11 -67°, 0.00
- 2: C5-C6-C7-S8 166°; C6-C7-C9-C10 90°; C7-C9-C10-Cl11 -176°, 1.76
- 3: C5-C6-C7-S8 -17°; C6-C7-C9-C10 -70°; C7-C9-C10-Cl11 178°, 2.08
- 4: C5-C6-C7-S8 148°; C6-C7-C9-C10 -58°; C7-C9-C10-Cl11 -60°, 3.02
- 5: C5-C6-C7-S8 31°; C6-C7-C9-C10 109°; C7-C9-C10-Cl11 -64°, 3.05

**O=C(O)C[C@@H]1COC(=O)[C@H]1O**

- 1: O1-C2-O3-H12 0°; O1-C2-C4-C5 6°; C2-C4-C5-C6 -65°; C8-C10-O11-H19 -27°, 0.00
- 2: O1-C2-O3-H12 0°; O1-C2-C4-C5 -2°; C2-C4-C5-C6 60°; C8-C10-O11-H19 -30°, 3.70
- 3: O1-C2-O3-H12 0°; O1-C2-C4-C5 -100°; C2-C4-C5-C6 -66°; C8-C10-O11-H19 -25°, 7.60